# Computed tautomeric equilibria (isolated molecules, 298.15 K, ±0.4 to 0.9 kcal/mol)

tautomer A: tautomer B, ΔH (A to B) (kcal/mol), ΔG (A to B) (kcal/mol), B at equilibrium (%)
- C=CC(OC(=C)O)c1ccc(OC)cc1: C=CC(OC(C)=O)c1ccc(OC)cc1, -26.3, -26.8, >99
- C=CC(O)=CC(=O)c1ccc(C(F)(F)F)cc1: C=CC(=O)CC(=O)c1ccc(C(F)(F)F)cc1, 4.5, 4.1, <1
- C=CC(=O)C=C(O)c1ccc(C(F)(F)F)cc1: C=CC(=O)CC(=O)c1ccc(C(F)(F)F)cc1, 3.4, 3.2, <1
- C#CN1CC(CN)C=C1O: C#CN1CC(CN)CC1=O, -23.5, -23.4, >99
- C#CC1CC(Br)CC=C1O: C#CC1CC(Br)CCC1=O, -9.1, -9.2, >99
- C#CC1=C(O)CCC(Br)C1: C#CC1CC(Br)CCC1=O, -0.9, -0.9, 83
- CC1CC(=[N+]([O-])O)C(=O)O1: CC1CC([N+](=O)[O-])C(=O)O1, -4.4, -4.9, >99
- CC1CC([N+](=O)[O-])=C(O)O1: CC1CC([N+](=O)[O-])C(=O)O1, -9.4, -9.8, >99
- NS(=O)(=O)c1n[nH]cc1CNc1ccc2ccccc2c1: NS(=O)(=O)c1[nH]ncc1CNc1ccc2ccccc2c1, -0.6, -0.5, 71
- CCC(=O)C=C(C)C: C=C(C)C=C(O)CC, 10.1, 11.2, <1
- CC=C(O)C=C(C)C: C=C(C)C=C(O)CC, -1.3, -0.2, 59
- C=C(C)CC(O)=CC: C=C(C)C=C(O)CC, -2.0, -1.5, 93
- C=C(C)CC(=O)CC: C=C(C)C=C(O)CC, 7.5, 8.1, <1
- CC(=O)N=c1[nH]c(C=O)cs1: CC(=O)Nc1nc(C=O)cs1, -7.0, -7.4, >99
- CC(O)=Nc1nc(C=O)cs1: CC(=O)Nc1nc(C=O)cs1, -11.3, -11.7, >99
- C=C(O)N=c1[nH]c(C=O)cs1: CC(=O)Nc1nc(C=O)cs1, -28.6, -29.3, >99
- C=C(O)Nc1nc(C=O)cs1: CC(=O)Nc1nc(C=O)cs1, -24.0, -24.4, >99